Conformers (computed, gas phase, atoms numbered as in the SMILES, hydrogens last, ±0.1 kcal/mol)

C[C@@H](c1nnc(S(=O)(=O)N[C@H]2CCCNC2)[nH]1)[C@H]1CCCCN1

conformer,shape,relative energy (kcal/mol)
1,C1-C2-C3-N4 -17°; N5-C6-S7-O8 139°; C6-S7-N10-C11 64°; S7-N10-C11-C12 91°; C1-C2-C18-C19 52°; hydrogen bond N17-H···N23 2.02 Å,0.00
2,C1-C2-C3-N4 -15°; N5-C6-S7-O8 135°; C6-S7-N10-C11 66°; S7-N10-C11-C12 97°; C1-C2-C18-C19 51°; hydrogen bond N17-H···N23 2.03 Å,0.01
3,C1-C2-C3-N4 55°; N5-C6-S7-O8 68°; C6-S7-N10-C11 -64°; S7-N10-C11-C12 -61°; C1-C2-C18-C19 68°; N10 on C11 axial; C2 on C18 axial,3.29
4,C1-C2-C3-N4 -103°; N5-C6-S7-O8 168°; C6-S7-N10-C11 64°; S7-N10-C11-C12 151°; C1-C2-C18-C19 177°; hydrogen bond N17-H···N23 2.19 Å,5.66
5,C1-C2-C3-N4 -151°; N5-C6-S7-O8 72°; C6-S7-N10-C11 -45°; S7-N10-C11-C12 -167°; C1-C2-C18-C19 169°,6.45

C[C@@H](c1nnc2c(n1)CCCCC2)[C@H]1N[C@H]1Oc1cnsn1

conformer,shape,relative energy (kcal/mol)
1,C1-C2-C3-N4 65°; C1-C2-C14-N15 89°; N15-C16-O17-C18 163°; C16-O17-C18-C19 -177°,0.00
2,C1-C2-C3-N4 88°; C1-C2-C14-N15 82°; N15-C16-O17-C18 155°; C16-O17-C18-C19 -3°,0.66
3,C1-C2-C3-N4 40°; C1-C2-C14-N15 74°; N15-C16-O17-C18 175°; C16-O17-C18-C19 -175°,1.60
4,C1-C2-C3-N4 -170°; C1-C2-C14-N15 -171°; N15-C16-O17-C18 165°; C16-O17-C18-C19 173°; hydrogen bond N15-H···N4 2.17 Å,2.18
5,C1-C2-C3-N4 11°; C1-C2-C14-N15 -168°; N15-C16-O17-C18 164°; C16-O17-C18-C19 -179°; hydrogen bond N15-H···N8 2.17 Å,2.31

C[C@@H](c1nnc[nH]1)N(N)c1cc(CCCc2cn[nH]n2)ccn1

conformer,shape,relative energy (kcal/mol)
1,C1-C2-C3-N4 26°; C1-C2-N8-N9 -56°; C2-N8-N9-H30 74°; C2-N8-C10-C11 172°; C11-C12-C13-C14 109°; hydrogen bond N7-H···N23 2.25 Å,0.00
2,C1-C2-C3-N4 -3°; C1-C2-N8-N9 -58°; C2-N8-N9-H30 -128°; C2-N8-C10-C11 -25°; C11-C12-C13-C14 66°; hydrogen bond N7-H···N20 2.07 Å,2.38
3,C1-C2-C3-N4 -124°; C1-C2-N8-N9 154°; C2-N8-N9-H30 -71°; C2-N8-C10-C11 -178°; C11-C12-C13-C14 -100°; hydrogen bond N7-H···N23 2.11 Å,3.29
4,C1-C2-C3-N4 -102°; C1-C2-N8-N9 -61°; C2-N8-N9-H30 101°; C2-N8-C10-C11 42°; C11-C12-C13-C14 83°,3.41
5,C1-C2-C3-N4 -13°; C1-C2-N8-N9 83°; C2-N8-N9-H30 146°; C2-N8-C10-C11 -26°; C11-C12-C13-C14 125°,5.51

C[C@@H](c1nncc(C(F)(F)F)n1)[C@@H]1CCC[C@@H](N)C1

conformer,shape,relative energy (kcal/mol)
1,C1-C2-C3-N4 -121°; C6-C7-C8-F9 -3°; C1-C2-C13-C14 -177°; C16-C17-N18-H33 -60°; C2 on C13 equatorial; N18 on C17 axial,0.00
2,C1-C2-C3-N4 58°; C6-C7-C8-F9 119°; C1-C2-C13-C14 -178°; C16-C17-N18-H33 -61°; C2 on C13 equatorial; N18 on C17 axial,0.49
3,C1-C2-C3-N4 64°; C6-C7-C8-F9 -119°; C1-C2-C13-C14 -177°; C16-C17-N18-H33 -177°; C2 on C13 equatorial; N18 on C17 axial,1.08
4,C1-C2-C3-N4 -115°; C6-C7-C8-F9 59°; C1-C2-C13-C14 -180°; C16-C17-N18-H33 -177°; C2 on C13 equatorial; N18 on C17 axial,1.28
5,C1-C2-C3-N4 -136°; C6-C7-C8-F9 -1°; C1-C2-C13-C14 -61°; C16-C17-N18-H33 55°; C2 on C13 equatorial; N18 on C17 axial,1.60

C[C@@H](c1nncc(C(F)(F)F)n1)[C@@H]1CCC[C@H](N)C1

conformer,shape,relative energy (kcal/mol)
1,C1-C2-C3-N4 -118°; C6-C7-C8-F9 -3°; C1-C2-C13-C14 -177°; C16-C17-N18-H33 177°; C2 on C13 equatorial; N18 on C17 equatorial,0.00
2,C1-C2-C3-N4 67°; C6-C7-C8-F9 120°; C1-C2-C13-C14 -178°; C16-C17-N18-H33 60°; C2 on C13 equatorial; N18 on C17 equatorial,0.41
3,C1-C2-C3-N4 62°; C6-C7-C8-F9 -121°; C1-C2-C13-C14 -177°; C16-C17-N18-H33 179°; C2 on C13 equatorial; N18 on C17 equatorial,0.70
4,C1-C2-C3-N4 -152°; C6-C7-C8-F9 120°; C1-C2-C13-C14 68°; C16-C17-N18-H33 -180°; C2 on C13 equatorial; N18 on C17 equatorial,0.87
5,C1-C2-C3-N4 41°; C6-C7-C8-F9 4°; C1-C2-C13-C14 -60°; C16-C17-N18-H33 -179°; C2 on C13 equatorial; N18 on C17 equatorial,1.35

C[C@@H](c1nncc(C(F)(F)F)n1)[C@H]1CCC[C@H](N)C1

conformer,shape,relative energy (kcal/mol)
1,C1-C2-C3-N4 -108°; C6-C7-C8-F9 127°; C1-C2-C13-C14 61°; C16-C17-N18-H33 64°; C2 on C13 equatorial; N18 on C17 axial,0.00
2,C1-C2-C3-N4 61°; C6-C7-C8-F9 -120°; C1-C2-C13-C14 60°; C16-C17-N18-H33 64°; C2 on C13 equatorial; N18 on C17 axial,0.49
3,C1-C2-C3-N4 -119°; C6-C7-C8-F9 118°; C1-C2-C13-C14 57°; C16-C17-N18-H33 -59°; C2 on C13 equatorial; N18 on C17 axial,0.66
4,C1-C2-C3-N4 63°; C6-C7-C8-F9 124°; C1-C2-C13-C14 56°; C16-C17-N18-H33 57°; C2 on C13 equatorial; N18 on C17 axial,1.23
5,C1-C2-C3-N4 -136°; C6-C7-C8-F9 -165°; C1-C2-C13-C14 174°; C16-C17-N18-H33 177°; C2 on C13 equatorial; N18 on C17 axial,1.24